Molecules in contact, calculated (gas phase, best geometry found, against the relaxed molecules far apart, ±0.1 kcal/mol)

| pair | energy gained on contact (kcal/mol) | closest contact |
| --- | --- | --- |
| NCCC(=O)Cl with N | 3.4 | N···H 2.29 Å |
| CP(C)N1CC1 with c1ccoc1 | 4.0 | N···H 2.33 Å |
| O=COC[SiH3] with CBr | 4.2 | O···H 2.35 Å |
| COCC=O with CN | 4.5 | O···H 2.30 Å |
| NC1CCCC1 with NC=O | 4.7 | H···O 2.18 Å |
| CCC(C)(O)O with C=O | 5.2 | H···O 1.97 Å |
| N with O=S=O | 5.7 | N···S 2.76 Å |
| N=C(O)CO with c1ccccc1 | 6.2 | H···C 2.56 Å |
| O=C[C@@H](O)S with N | 8.3 | H···N 1.83 Å |
| C[N+](C)(C)C with CSSC | 11.3 | H···S 2.86 Å |
| [Cl-] with CCO | 17.4 | Cl···H 2.11 Å |
| O=C[O-] with c1cnc[nH]1 | 28.9 | O···H 1.64 Å |

16
NCCC(=O)Cl and N, energy gained on contact 3.4 kcal/mol
N -0.933 1.438 0.234
C 0.083 0.945 -0.698
C -0.103 -0.548 -0.899
C 0.926 -1.115 -1.825
O 1.846 -0.550 -2.315
Cl 0.655 -2.854 -2.155
H -1.854 1.341 -0.175
H -0.800 2.428 0.396
H 0.070 1.450 -1.668
H 1.064 1.123 -0.260
H -1.087 -0.782 -1.311
H -0.022 -1.075 0.054
N 0.137 -0.625 2.459
H -0.349 0.164 2.042
H -0.513 -1.084 3.083
H 0.879 -0.255 3.037

25
CP(C)N1CC1 and c1ccoc1, energy gained on contact 4.0 kcal/mol
C -0.709 1.312 1.946
P -0.383 2.481 0.579
C -2.066 2.589 -0.125
N 0.268 1.330 -0.553
C 1.736 1.225 -0.530
C 1.060 1.918 -1.643
H 0.235 0.991 2.385
H -1.288 1.818 2.719
H -1.256 0.437 1.594
H -2.029 3.111 -1.081
H -2.493 1.597 -0.273
H -2.701 3.164 0.549
H 2.118 0.223 -0.664
H 2.268 1.842 0.185
H 0.950 1.422 -2.597
H 1.138 2.998 -1.679
C -0.623 -3.151 -0.412
C 0.276 -4.181 0.017
C 1.440 -3.559 0.317
O 1.335 -2.219 0.110
C 0.068 -1.988 -0.336
H -1.644 -3.263 -0.731
H 0.081 -5.236 0.090
H 2.392 -3.906 0.673
H -0.171 -0.957 -0.542

16
O=COC[SiH3] and CBr, energy gained on contact 4.2 kcal/mol
O -0.762 0.740 -1.755
C -0.859 1.456 -0.795
O 0.022 1.545 0.201
C 1.156 0.654 0.097
Si 2.202 0.892 1.641
H -1.688 2.144 -0.612
H 0.795 -0.371 0.016
H 1.708 0.879 -0.817
H 2.671 2.286 1.722
H 3.359 -0.017 1.542
H 1.407 0.562 2.836
C -2.012 -2.219 -0.999
Br -1.909 -1.566 0.824
H -1.589 -1.453 -1.636
H -3.057 -2.392 -1.221
H -1.445 -3.141 -1.045